# Calculated tautomeric equilibria (gas phase, 298.15 K, from a machine-learned potential, ±0.4 kcal/mol)

tautomer A: tautomer B | ΔH (A to B) (kcal/mol) | ΔG (A to B) (kcal/mol) | B at equilibrium (%)
N#Cc1ccc(O)o1: N#CC1=CCC(=O)O1 | -6.7 | -6.7 | >99
CC(=O)OC1C=CC=C1: C=C(O)OC1C=CC=C1 | 26.4 | 27.2 | <1
CC(C)(C)COCC=O: CC(C)(C)COC=CO | 4.8 | 5.5 | <1
CP(C)C1=NOCC1: CP(C)C1=CCON1 | 16.8 | 16.7 | <1
C=C(C)CNC(=O)CN: C=C(C)CNC(O)C=N | 24.9 | 25.6 | <1
C=C(C)CNC(=O)CN: C=C(C)CNC(O)=CN | 26.4 | 26.4 | <1
C=C(C)CNC(=O)CN: C=C(C)CN=C(O)CN | 14.0 | 14.3 | <1